## Reaction enthalpies from bond strengths, calculated (isolated molecules, 298.15 K, bond dissociation enthalpies in kcal/mol, from a machine-learned potential, ±0.5 kcal/mol)

c1ncc2c[nH]cc2n1 + ClCl (chlorine) -> Clc1[nH]cc2ncncc12 + Cl (hydrogen chloride)
Broken: C-H in c1ncc2c[nH]cc2n1 119.4, Cl-Cl in ClCl (chlorine) 57.8
Formed: C-Cl in Clc1[nH]cc2ncncc12 100.4, H-Cl in Cl (hydrogen chloride) 103.0
ΔH = 177.2 - 203.4 = -26.2 kcal/mol